**Bonds broken and formed (computed, isolated molecules, 298.15 K, bond dissociation enthalpies in kJ/mol, ±2 kJ/mol)**

CC(C)(C)CC(=O)OCN + [H][H] (hydrogen) → NCO + CC(C)(C)CC=O: ΔH 40.2 kJ/mol
  broken: O-C in CC(C)(C)CC(=O)OCN 411.8, H-H in [H][H] (hydrogen) 435.4
  formed: O-H in NCO 438.2, C-H in CC(C)(C)CC=O 368.8

CC(C)(C)COC(=O)CBr + CCl (chloromethane) → COCC(C)(C)C + O=C(Cl)CBr: ΔH 73.3 kJ/mol
  broken: O-C in CC(C)(C)COC(=O)CBr 408.8, C-Cl in CCl (chloromethane) 349.7
  formed: O-C in COCC(C)(C)C 347.3, C-Cl in O=C(Cl)CBr 337.9